Computed bond dissociation enthalpy by substituent (gas phase, 298.15 K, ±3 kJ/mol):

substituent: molecule | product | bond dissociation enthalpy (kJ/mol)
ethyl: CCCNC(=O)c1cccc(N(C)C)c1 | CCCN[C]=O + CN(C)c1c[c]ccc1 | 424
H: CNC(=O)c1cccc(N(C)C)c1 | CN[C]=O + CN(C)c1c[c]ccc1 | 424
vinyl: C=CCNC(=O)c1cccc(N(C)C)c1 | C=CCN[C]=O + CN(C)c1c[c]ccc1 | 425
methylthio: CSCNC(=O)c1cccc(N(C)C)c1 | CSCN[C]=O + CN(C)c1c[c]ccc1 | 427
fluoro: CN(C)c1cccc(C(=O)NCF)c1 | CN(C)c1c[c]ccc1 + O=[C]NCF | 428
carboxy: CN(C)c1cccc(C(=O)NCC(=O)O)c1 | CN(C)c1c[c]ccc1 + O=[C]NCC(=O)O | 429
cyano: CN(C)c1cccc(C(=O)NCC#N)c1 | CN(C)c1c[c]ccc1 + N#CCN[C]=O | 432
nitro: CN(C)c1cccc(C(=O)NC[N+](=O)[O-])c1 | CN(C)c1c[c]ccc1 + O=[C]NC[N+](=O)[O-] | 439